Oxime formation with NO by substituent, computed (isolated molecules, 298.15 K, from a machine-learned potential, ±3 kJ/mol):

| substituent | molecule | product | reaction enthalpy (kJ/mol) |
| --- | --- | --- | --- |
| methoxy | COCC(CC=O)OC | COCC(CC=NO)OC + O | -56 |
| 4-methoxyphenyl | COCC(CC=O)c1ccc(OC)cc1 | COCC(CC=NO)c1ccc(OC)cc1 + O | -53 |
| allyl | C=CCC(CC=O)COC | C=CCC(CC=NO)COC + O | -52 |
| 4-nitrophenyl | COCC(CC=O)c1ccc([N+](=O)[O-])cc1 | COCC(CC=NO)c1ccc([N+](=O)[O-])cc1 + O | -51 |
| methylthio | COCC(CC=O)SC | COCC(CC=NO)SC + O | -50 |
| trimethylsilyl | COCC(CC=O)[Si](C)(C)C | COCC(CC=NO)[Si](C)(C)C + O | -50 |
| H | COCCCC=O | COCCCC=NO + O | -49 |